**Bond dissociation enthalpies (calculated, gas phase, 298.15 K, machine-learned potential, ±2 kJ/mol)**

**SC1CCN(C2CC2)C1**

bond: radicals formed, bond dissociation enthalpy (kJ/mol)
C-S: [SH] + [CH]1CCN(C2CC2)C1, 304.2
C-N: SC1CC[N]C1 + [CH]1CC1, 372.1
S-H: [S]C1CCN(C2CC2)C1 + [H], 367.1
C-H: S[C]1CCN(C2CC2)C1 + [H], 387.3
C-H: SC1[CH]CN(C2CC2)C1 + [H], 402.1
C-H: SC1C[CH]N(C2CC2)C1 + [H], 380.9
C-H: SC1CCN([C]2CC2)C1 + [H], 415.9
C-H: SC1CCN(C2[CH]C2)C1 + [H], 458.2
C-H: SC1[CH]N(C2CC2)CC1 + [H], 378.0

**C=C(C=CC(C)=O)CCl**

C-C: C=[C]CCl + [CH]=CC(C)=O, 473.1
C-C: [CH]=CC(=C)CCl + C[C]=O, 404.6
C-C: C=C(C=C[C]=O)CCl + [CH3], 353.3
C-C: C=[C]C=CC(C)=O + [CH2]Cl, 361.2
C-Cl: [CH2]C(=C)C=CC(C)=O + [Cl], 300.4
C-H: [CH]=C(C=CC(C)=O)CCl + [H], 473.3
C-H: C=C([C]=CC(C)=O)CCl + [H], 426.3
C-H: C=C(C=[C]C(C)=O)CCl + [H], 454.2
C-H: [CH2]C(=O)C=CC(=C)CCl + [H], 403.0
C-H: C=C([CH]Cl)C=CC(C)=O + [H], 363.5

**Cc1c[nH]c2cc(S)ccc12**

C-C: [CH3] + Sc1ccc2[c]c[nH]c2c1, 463.1
C-S: Cc1c[nH]c2c[c]ccc12 + [SH], 367.4
C-H: [CH2]c1c[nH]c2cc(S)ccc12 + [H], 373.3
C-H: Cc1[c][nH]c2cc(S)ccc12 + [H], 499.1
N-H: CC1=C[N]c2cc(S)ccc21 + [H], 370.8
C-H: Cc1c[nH]c2[c]c(S)ccc12 + [H], 476.0
S-H: Cc1c[nH]c2cc([S])ccc12 + [H], 324.4
C-H: Cc1c[nH]c2cc(S)[c]cc12 + [H], 473.8
C-H: Cc1c[nH]c2cc(S)c[c]c12 + [H], 472.5

**CS(=O)(=O)OC=CCc1ccccc1**

C-S: [CH3] + O=[S](=O)OC=CCc1ccccc1, 335.1
O-S: C[S](=O)=O + [O]C=CCc1ccccc1, 233.7
C-O: CS([O])(=O)=O + [CH]=CCc1ccccc1, 422.9
C-C: [CH]=COS(C)(=O)=O + [CH2]c1ccccc1, 394.0
C-C: [CH2]C=COS(C)(=O)=O + [c]1ccccc1, 376.1
C-H: [CH2]S(=O)(=O)OC=CCc1ccccc1 + [H], 438.2
C-H: CS(=O)(=O)O[C]=CCc1ccccc1 + [H], 472.4
C-H: CS(=O)(=O)OC=[C]Cc1ccccc1 + [H], 464.4
C-H: CS(=O)(=O)OC=C[CH]c1ccccc1 + [H], 347.6
C-H: CS(=O)(=O)OC=CCc1[c]cccc1 + [H], 470.9
C-H: CS(=O)(=O)OC=CCc1c[c]ccc1 + [H], 471.1
C-H: CS(=O)(=O)OC=CCc1cc[c]cc1 + [H], 473.1

**COP(=O)(OC)Oc1ccc(C(C)=O)o1**

C-O: [CH3] + COP([O])(=O)Oc1ccc(C(C)=O)o1, 384.9
O-P: C[O] + CO[P](=O)Oc1ccc(C(C)=O)o1, 471.1
O-P: CO[P](=O)OC + CC(=O)c1ccc([O])o1, 292.1
C-O: COP([O])(=O)OC + CC(=O)c1cc[c]o1, 464.8
C-C: COP(=O)(OC)Oc1cc[c]o1 + C[C]=O, 453.0
C-C: COP(=O)(OC)Oc1ccc([C]=O)o1 + [CH3], 360.8
C-H: [CH2]OP(=O)(OC)Oc1ccc(C(C)=O)o1 + [H], 420.5
C-H: COP(=O)(OC)Oc1[c]cc(C(C)=O)o1 + [H], 512.1
C-H: COP(=O)(OC)Oc1c[c]c(C(C)=O)o1 + [H], 505.8
C-H: [CH2]C(=O)c1ccc(OP(=O)(OC)OC)o1 + [H], 402.6

**CC(=O)C1CC(Cc2ccccc2)C(=O)O1**

C-C: [CH3] + O=[C]C1CC(Cc2ccccc2)C(=O)O1, 365.5
C-C: C[C]=O + O=C1O[CH]CC1Cc1ccccc1, 341.5
C-C: CC(=O)C1C[CH]C(=O)O1 + [CH2]c1ccccc1, 311.2
C-C: [CH2]C1CC(C(C)=O)OC1=O + [c]1ccccc1, 439.1
C-H: [CH2]C(=O)C1CC(Cc2ccccc2)C(=O)O1 + [H], 403.0
C-H: CC(=O)[C]1CC(Cc2ccccc2)C(=O)O1 + [H], 356.4
C-H: CC(=O)C1[CH]C(Cc2ccccc2)C(=O)O1 + [H], 405.6
C-H: CC(=O)C1C[C](Cc2ccccc2)C(=O)O1 + [H], 382.4
C-H: CC(=O)C1CC([CH]c2ccccc2)C(=O)O1 + [H], 378.8
C-H: CC(=O)C1CC(Cc2[c]cccc2)C(=O)O1 + [H], 469.3
C-H: CC(=O)C1CC(Cc2c[c]ccc2)C(=O)O1 + [H], 471.7
C-H: CC(=O)C1CC(Cc2cc[c]cc2)C(=O)O1 + [H], 472.9